Conformers, computed (gas phase, atoms numbered as in the SMILES, hydrogens last, ±0.1 kcal/mol):

CC(=O)OCC(=O)/C=C\CC(=O)O

conformer: shape | relative energy (kcal/mol)
- 1: C1-C2-O4-C5 -175°; C2-O4-C5-C6 71°; O4-C5-C6-O7 6°; C5-C6-C8-C9 152°; C8-C9-C10-C11 94°; hydrogen bond O13-H···O7 1.79 Å | 0.00
- 2: C1-C2-O4-C5 -172°; C2-O4-C5-C6 73°; O4-C5-C6-O7 1°; C5-C6-C8-C9 175°; C8-C9-C10-C11 -177° | 0.24
- 3: C1-C2-O4-C5 -174°; C2-O4-C5-C6 73°; O4-C5-C6-O7 3°; C5-C6-C8-C9 174°; C8-C9-C10-C11 -172° | 0.27
- 4: C1-C2-O4-C5 -179°; C2-O4-C5-C6 -66°; O4-C5-C6-O7 159°; C5-C6-C8-C9 152°; C8-C9-C10-C11 96°; hydrogen bond O13-H···O7 1.78 Å | 0.34
- 5: C1-C2-O4-C5 174°; C2-O4-C5-C6 -72°; O4-C5-C6-O7 -7°; C5-C6-C8-C9 152°; C8-C9-C10-C11 94°; hydrogen bond O13-H···O7 1.79 Å | 0.40

C#CC/C=C/COC(F)(F)F

- 1: C2-C3-C4-C5 0°; C4-C5-C6-O7 0°; C5-C6-O7-C8 -180°; C6-O7-C8-F9 60° | 0.00
- 2: C2-C3-C4-C5 1°; C4-C5-C6-O7 122°; C5-C6-O7-C8 174°; C6-O7-C8-F9 59° | 0.17
- 3: C2-C3-C4-C5 122°; C4-C5-C6-O7 -121°; C5-C6-O7-C8 -172°; C6-O7-C8-F9 62° | 0.76
- 4: C2-C3-C4-C5 2°; C4-C5-C6-O7 0°; C5-C6-O7-C8 108°; C6-O7-C8-F9 65° | 0.77
- 5: C2-C3-C4-C5 0°; C4-C5-C6-O7 125°; C5-C6-O7-C8 -93°; C6-O7-C8-F9 58° | 0.82

18
C#CC/C=C/COC(F)(F)F conformer 1, 0.00 kcal/mol
C 1.4253 3.3543 1.5540
C 1.6023 2.1624 1.5603
C 1.8047 0.7166 1.5566
C 0.8444 -0.0460 0.6842
C -0.1255 0.5076 -0.0356
C -1.0802 -0.2386 -0.9015
O -0.7825 -1.6402 -0.8337
C -1.5728 -2.4205 -1.5756
F -1.5122 -2.1252 -2.8800
F -2.8621 -2.3303 -1.2266
F -1.1881 -3.6737 -1.4171
H 1.2809 4.4059 1.5585
H 2.8263 0.5013 1.2357
H 1.7283 0.3443 2.5806
H 0.9812 -1.1191 0.6652
H -0.2668 1.5819 -0.0198
H -2.1062 -0.0752 -0.5682
H -0.9969 0.0946 -1.9370

18
C#CC/C=C/COC(F)(F)F conformer 2, 0.17 kcal/mol
C 3.5757 0.0560 1.1873
C 2.8336 -0.8068 0.7918
C 1.9237 -1.8429 0.3131
C 0.5960 -1.3290 -0.1711
C 0.2318 -0.0506 -0.2105
C -1.0848 0.3859 -0.7459
O -1.7555 1.1181 0.3040
C -2.9037 1.6943 -0.0596
F -3.8002 0.8113 -0.5213
F -2.7421 2.6069 -1.0275
F -3.4223 2.2986 0.9935
H 4.2359 0.8081 1.5409
H 2.4070 -2.3987 -0.4937
H 1.7529 -2.5662 1.1136
H -0.0961 -2.0912 -0.5126
H 0.9060 0.7228 0.1358
H -0.9602 1.0499 -1.6017
H -1.6975 -0.4665 -1.0359

18
C#CC/C=C/COC(F)(F)F conformer 3, 0.76 kcal/mol
C -0.2359 3.5922 2.6000
C 0.3246 2.5753 2.2788
C 0.9755 1.3264 1.8799
C 0.0937 0.4948 0.9926
C 0.4389 0.0959 -0.2287
C -0.4635 -0.7055 -1.0971
O 0.2178 -1.9437 -1.3982
C -0.3938 -2.7138 -2.3022
F -0.4934 -2.1239 -3.5009
F -1.6405 -3.0427 -1.9395
F 0.3035 -3.8251 -2.4470
H -0.7202 4.4925 2.8849
H 1.9133 1.5472 1.3704
H 1.2226 0.7604 2.7806
H -0.8760 0.2236 1.3949
H 1.4048 0.3614 -0.6422
H -1.4019 -0.9261 -0.5912
H -0.6695 -0.1890 -2.0348

18
C#CC/C=C/COC(F)(F)F conformer 4, 0.77 kcal/mol
C 1.5900 -3.4811 -0.0905
C 0.8713 -2.7325 -0.7027
C 0.0021 -1.8107 -1.4281
C -0.0661 -0.4277 -0.8393
C 0.6214 -0.0208 0.2218
C 0.5614 1.3535 0.8017
O -0.3366 2.2093 0.0746
C -1.4796 2.4977 0.7012
F -1.2876 3.2156 1.8157
F -2.2380 3.2036 -0.1181
F -2.1591 1.4054 1.0699
H 2.2182 -4.1494 0.4438
H 0.3414 -1.7415 -2.4641
H -1.0051 -2.2309 -1.4708
H -0.7313 0.2621 -1.3424
H 1.2935 -0.7054 0.7270
H 0.2677 1.3179 1.8509
H 1.5364 1.8349 0.7493

C#CC/C=C\COC(F)(F)F

- 1: C2-C3-C4-C5 121°; C4-C5-C6-O7 110°; C5-C6-O7-C8 174°; C6-O7-C8-F9 58° | 0.00
- 2: C2-C3-C4-C5 -113°; C4-C5-C6-O7 -125°; C5-C6-O7-C8 177°; C6-O7-C8-F9 58° | 0.00
- 3: C2-C3-C4-C5 105°; C4-C5-C6-O7 119°; C5-C6-O7-C8 180°; C6-O7-C8-F9 -179° | 0.01
- 4: C2-C3-C4-C5 -132°; C4-C5-C6-O7 128°; C5-C6-O7-C8 173°; C6-O7-C8-F9 178° | 0.06
- 5: C2-C3-C4-C5 -121°; C4-C5-C6-O7 -92°; C5-C6-O7-C8 -175°; C6-O7-C8-F9 -58° | 0.14

18
C#CC/C=C\COC(F)(F)F conformer 1, 0.00 kcal/mol
C -1.2307 -1.0818 3.7946
C -1.2464 -0.9985 2.5930
C -1.2718 -0.8692 1.1352
C -1.3030 0.5712 0.7050
C -0.4174 1.1958 -0.0721
C 0.8188 0.5950 -0.6443
O 0.6098 0.4704 -2.0705
C 1.6799 0.0639 -2.7593
F 2.1371 -1.1258 -2.3456
F 2.7091 0.9159 -2.6664
F 1.3442 -0.0408 -4.0314
H -1.2135 -1.1673 4.8524
H -2.1686 -1.3655 0.7580
H -0.4218 -1.3990 0.7102
H -2.1471 1.1400 1.0751
H -0.5910 2.2341 -0.3234
H 1.0383 -0.3870 -0.2342
H 1.6742 1.2485 -0.4763

18
C#CC/C=C\COC(F)(F)F conformer 2, 0.00 kcal/mol
C 3.3982 1.3763 1.7092
C 2.4693 0.6177 1.5952
C 1.3473 -0.3078 1.4283
C 1.3419 -0.9266 0.0570
C 0.4367 -0.7386 -0.9034
C -0.7501 0.1563 -0.8302
O -1.9053 -0.6584 -1.1294
C -3.0752 -0.0187 -1.0522
F -3.1382 1.0456 -1.8628
F -3.3326 0.4331 0.1829
F -4.0357 -0.8571 -1.3929
H 4.2140 2.0465 1.8169
H 0.4167 0.2164 1.6363
H 1.4348 -1.1001 2.1740
H 2.1797 -1.5792 -0.1545
H 0.5597 -1.2597 -1.8443
H -0.6840 0.9452 -1.5796
H -0.8770 0.6091 0.1496

18
C#CC/C=C\COC(F)(F)F conformer 3, 0.01 kcal/mol
C 3.1329 -2.3337 -0.0424
C 2.4274 -1.4998 -0.5508
C 1.5481 -0.4986 -1.1575
C 0.1473 -1.0201 -1.3375
C -0.9198 -0.6952 -0.6072
C -0.9210 0.2160 0.5691
O -1.7925 1.3241 0.2486
C -1.9116 2.2382 1.2155
F -2.7375 3.1813 0.8020
F -0.7411 2.8127 1.5262
F -2.3946 1.7268 2.3553
H 3.7613 -3.0635 0.4039
H 1.9513 -0.2229 -2.1331
H 1.5592 0.4046 -0.5498
H 0.0192 -1.7381 -2.1379
H -1.8769 -1.1351 -0.8564
H -1.3207 -0.2939 1.4457
H 0.0689 0.5972 0.8062

18
C#CC/C=C\COC(F)(F)F conformer 4, 0.06 kcal/mol
C -3.4201 -0.5804 2.1759
C -2.2639 -0.7706 1.8970
C -0.8533 -0.9756 1.5659
C -0.0887 0.3199 1.5887
C 0.7510 0.7722 0.6575
C 1.1220 0.0787 -0.6058
O 0.9036 1.0207 -1.6777
C 1.3351 0.6146 -2.8752
F 1.0408 1.5443 -3.7639
F 0.7685 -0.5352 -3.2639
F 2.6590 0.4111 -2.9048
H -4.4416 -0.4192 2.4147
H -0.7807 -1.4668 0.5970
H -0.4214 -1.6620 2.2981
H -0.2494 0.9297 2.4688
H 1.2371 1.7266 0.8155
H 2.1771 -0.1975 -0.5976
H 0.5250 -0.8107 -0.7903

C[Si](C)(C)[C@@H]1C[C@@](Cl)(C=O)[C@@]1(F)Oc1ccccc1

- 1: C1-Si2-C5-C6 -56°; C6-C7-C9-O10 4°; C7-C11-O13-C14 161°; C11-O13-C14-C15 78° | 0.00
- 2: C1-Si2-C5-C6 38°; C6-C7-C9-O10 5°; C7-C11-O13-C14 160°; C11-O13-C14-C15 -100° | 0.06
- 3: C1-Si2-C5-C6 162°; C6-C7-C9-O10 14°; C7-C11-O13-C14 -55°; C11-O13-C14-C15 -33° | 0.56

C[Si](C)(C)[C@@H]1C[C@](Cl)(C=O)[C@]1(F)Oc1ccccc1

- 1: C1-Si2-C5-C6 174°; C6-C7-C9-O10 -13°; C7-C11-O13-C14 62°; C11-O13-C14-C15 19° | 0.00
- 2: C1-Si2-C5-C6 -52°; C6-C7-C9-O10 10°; C7-C11-O13-C14 -166°; C11-O13-C14-C15 154° | 0.69

N#Cc1ccc(/C(=C/CO)C2CC2)cc1

- 1: C5-C6-C7-C8 35°; C7-C8-C9-O10 128°; C8-C9-O10-H21 -61°; C6-C7-C11-C12 118° | 0.00
- 2: C5-C6-C7-C8 148°; C7-C8-C9-O10 134°; C8-C9-O10-H21 -60°; C6-C7-C11-C12 -123° | 0.20
- 3: C5-C6-C7-C8 35°; C7-C8-C9-O10 134°; C8-C9-O10-H21 173°; C6-C7-C11-C12 119° | 0.45
- 4: C5-C6-C7-C8 34°; C7-C8-C9-O10 112°; C8-C9-O10-H21 67°; C6-C7-C11-C12 124° | 0.63
- 5: C5-C6-C7-C8 148°; C7-C8-C9-O10 152°; C8-C9-O10-H21 178°; C6-C7-C11-C12 -52° | 0.71